# Torsional profiles, calculated (gas phase, the rest relaxed at each angle, atoms numbered as in the SMILES, hydrogens last, from a machine-learned potential, ±0.004 eV)

## C=C/C=C/c1ccc(F)cc1

C3-C4-C5-C6 angle (degrees): energy (eV)
- 0: 0.000
- 60: 0.105
- 120: 0.104
- 180: 0.000
- 240: 0.104
- 300: 0.105

## N#C[C@@H](Br)CF

C2-C3-C5-F6 angle (degrees): energy (eV)
- 0: 0.242
- 60: 0.000
- 120: 0.162
- 180: 0.019
- 240: 0.286
- 300: 0.050

## F[C@@H](S)Cl

F1-C2-S3-H6 angle (degrees): energy (eV)
- 0: 0.120
- 60: 0.005
- 120: 0.075
- 180: 0.068
- 240: 0.091
- 300: 0.008